**Arch cut from calcium oxide, Ca15O15, heated, 1.5 ps at each temperature, computed**

| temperature (K) | bonds left from before heating | pieces | outcome |
| --- | --- | --- | --- |
| 300 | 100% | 1 | bends but holds |
| 700 | 98% | 1 | bends but holds |
| 1100 | 96% | 1 | bends but holds |
| 1600 | 94% | 1 | folds up |
| 2200 | 87% | 1 | bends but holds |

* * *

**Cactus cut from copper, Cu44**

Root-mean-square spreads of the atoms along three axes (Å): as cut 3.7 × 3.0 × 1.3, relaxed 2.9 × 2.2 × 1.6

Energy released: 18.4 eV, error not measured

As cut (Å):
Cu -7.22 -0.02 7.15
Cu -7.16 -0.02 10.79
Cu -5.39 -1.79 7.18
Cu -5.36 -1.80 10.81
Cu -5.37 0.00 5.38
Cu -5.39 0.02 8.95
Cu -5.39 0.00 12.52
Cu -5.41 1.82 7.21
Cu -5.41 1.77 10.72
Cu -3.61 0.02 7.17
Cu -1.82 -1.82 -0.01
Cu -1.79 -1.79 3.59
Cu -1.80 -1.82 7.17
Cu -1.80 -1.79 10.78
Cu -1.83 -0.03 1.80
Cu -1.79 -0.01 5.36
Cu -1.78 -0.01 8.98
Cu -1.77 -0.00 12.58
Cu -1.82 1.78 0.01
Cu -1.80 1.82 3.60
Cu -1.72 1.79 7.19
Cu -1.82 1.82 10.79
Cu 0.02 -1.80 1.79
Cu 0.03 -1.80 5.40
Cu 0.03 -1.82 8.99
Cu 0.01 -1.76 12.57
Cu -0.01 0.03 -0.01
Cu 0.01 0.03 3.58
Cu 0.01 0.01 7.19
Cu 0.00 -0.01 10.78
Cu -0.01 -0.04 14.35
Cu 0.02 1.76 1.79
Cu 0.03 1.78 5.38
Cu -0.01 1.82 9.00
Cu -0.01 1.83 12.58
Cu 1.79 -0.01 5.35
Cu 1.81 0.00 8.98
Cu 3.56 -1.80 5.45
Cu 3.63 -1.79 8.95
Cu 3.62 0.03 3.61
Cu 3.63 0.00 7.21
Cu 3.58 -0.03 10.79
Cu 3.60 1.80 5.39
Cu 3.61 1.79 8.95

Relaxed (Å):
Cu -5.18 -0.73 6.50
Cu -5.62 -0.19 11.12
Cu -4.27 -2.51 8.23
Cu -3.92 -2.05 10.69
Cu -3.71 1.07 5.17
Cu -4.58 -0.30 8.99
Cu -3.29 0.27 11.16
Cu -4.46 1.52 7.46
Cu -4.56 1.90 9.93
Cu -2.97 -0.41 6.99
Cu -1.95 -1.16 2.04
Cu -2.63 -1.21 4.58
Cu -2.29 -2.75 6.96
Cu -2.14 -3.57 9.51
Cu -2.13 0.92 3.15
Cu -1.35 0.65 5.41
Cu -2.24 -1.34 9.09
Cu -1.57 -1.33 11.51
Cu -1.13 2.91 2.25
Cu -1.84 2.88 4.66
Cu -2.19 2.27 7.02
Cu -2.38 1.08 9.07
Cu -0.23 -0.78 3.59
Cu -0.46 -1.82 5.78
Cu -0.20 -2.45 8.20
Cu 0.16 -2.65 10.54
Cu -0.08 0.73 1.77
Cu 2.05 0.31 3.41
Cu -0.59 -0.05 7.50
Cu -0.17 -0.33 9.75
Cu 0.88 -0.57 11.79
Cu 0.30 1.92 3.91
Cu 0.14 2.39 6.38
Cu -0.22 2.09 8.78
Cu -1.01 1.27 11.18
Cu 0.98 0.14 5.52
Cu 1.88 0.66 7.78
Cu 1.73 -1.64 7.03
Cu 1.96 -1.27 9.44
Cu 1.76 -1.91 4.56
Cu 3.30 -0.25 5.67
Cu 1.61 1.23 10.13
Cu 2.38 2.06 5.61
Cu 1.93 2.98 8.01

* * *

**Chain link cut from lithium fluoride, Li33F33, heated, 1.5 ps at each temperature**

| temperature (K) | bonds left from before heating | pieces | outcome |
| --- | --- | --- | --- |
| 300 | 100% | 1 | holds its shape |
| 700 | 95% | 1 | holds its shape |
| 1100 | 71% | 1 | rearranges |
| 1600 | 38% | 1 | loses its order |
| 2200 | 21% | 1 | loses its order and draws into a ball |

* * *

**Letter cut from magnesium oxide, Mg12O12, heated, 1.5 ps at each temperature**

temperature (K)  bonds left from before heating  pieces  outcome
300              100%                            1       bends but holds
700              100%                            1       bends but holds
1100             100%                            1       bends but holds
1600             89%                             1       bends but holds
2200             75%                             1       rearranges

Relaxed (Å):
Mg -1.77 -3.17 1.88
O -2.48 -4.46 2.92
Mg -3.31 -3.20 3.98
Mg -2.22 -0.05 1.71
O -2.75 -1.62 2.61
Mg -2.65 -0.53 4.35
O -3.37 -2.02 5.41
Mg -2.71 -1.22 7.00
O -2.09 0.39 5.95
Mg -1.14 0.78 7.63
O -1.80 -0.69 8.53
O -1.71 0.95 3.27
Mg -0.94 1.59 4.99
O 0.01 2.02 6.75
O -0.64 0.19 0.75
Mg 0.09 1.01 2.41
O 0.90 1.75 4.06
Mg 1.60 1.99 5.84
O 6.17 -0.20 7.28
Mg 0.65 -1.16 0.95
O 1.67 -0.30 2.26
Mg 2.34 0.48 3.78
O 3.17 0.88 5.48
Mg 4.59 0.28 6.45

* * *

**Spider cut from silver chloride, Ag25Cl25**

Root-mean-square spreads of the atoms along three axes (Å): as cut 4.7 × 4.3 × 2.2, relaxed 3.5 × 3.0 × 2.1

Energy released: 33.7 eV, ±2%

As cut (Å):
Cl -8.11 2.71 -2.69
Ag -8.12 2.70 0.00
Cl -8.11 5.41 -5.43
Ag -8.11 5.37 -2.70
Cl -5.40 -8.13 -5.38
Ag -5.41 0.00 0.01
Cl -5.39 -0.02 2.69
Cl -5.40 2.71 0.03
Ag -2.65 -8.12 -5.40
Cl -2.72 -8.05 -2.70
Ag -2.72 -5.38 -2.70
Cl -2.69 -5.41 -0.01
Ag -2.71 -2.72 0.03
Ag -2.66 -0.02 -2.70
Cl -2.73 -0.00 -0.02
Ag -2.71 -0.01 2.71
Ag -2.70 2.70 0.01
Cl -2.69 5.41 0.03
Ag -2.72 5.41 2.71
Cl -2.72 8.09 -2.71
Ag -2.71 8.12 -0.06
Cl -2.69 8.08 2.72
Cl 0.04 -2.71 -0.00
Cl 0.00 -0.01 -2.72
Ag -0.03 0.00 0.02
Cl 0.02 0.01 2.67
Ag 0.00 2.70 -2.71
Cl 0.02 2.66 0.01
Ag 0.01 2.71 2.68
Ag -0.02 5.40 0.01
Cl 2.71 -8.11 -2.65
Ag 2.70 -5.40 -2.71
Cl 2.69 -5.39 0.02
Ag 2.70 -2.70 0.00
Ag 2.69 -0.02 -2.72
Cl 2.68 -0.00 -0.02
Ag 2.72 0.02 2.72
Ag 2.71 2.70 0.02
Cl 2.69 5.39 0.01
Ag 2.70 5.43 2.72
Cl 2.71 8.13 -2.71
Ag 2.74 8.07 0.01
Cl 2.67 8.10 2.70
Cl 5.41 -2.70 -0.01
Ag 5.40 0.00 0.00
Cl 5.40 2.73 -0.00
Cl 8.13 2.70 -2.69
Ag 8.09 2.70 -0.01
Cl 8.12 5.38 -5.40
Ag 8.10 5.39 -2.70

Relaxed (Å):
Cl (-5.73, 1.11, -2.76); Ag (-5.51, 2.24, -0.67); Cl (-1.20, 2.49, -3.69); Ag (-3.48, 1.80, -3.18); Cl (-2.52, -1.36, -4.09); Ag (-4.46, 2.01, 2.61); Cl (-3.59, 0.25, 3.89); Cl (-5.75, 3.63, 1.36); Ag (-1.83, -3.69, -3.61); Cl (0.50, -4.22, -4.88); Ag (0.54, -2.06, 0.67); Cl (-2.07, -2.81, 0.50); Ag (-2.36, -1.55, -1.62); Ag (-0.54, 0.13, -4.51); Cl (-2.91, 0.74, -0.26); Ag (-2.55, -0.85, 2.01); Ag (-2.49, 3.16, 0.55); Cl (-1.82, 3.57, 3.04); Ag (-1.54, 5.72, 1.87); Cl (-3.54, 4.33, -1.57); Ag (-4.28, 5.53, 0.79); Cl (-2.74, 7.36, 0.51); Cl (0.51, -0.90, -1.92); Cl (1.64, 0.27, -5.79); Ag (-0.57, 1.38, -1.42); Cl (0.14, 0.04, 1.96); Ag (2.64, 0.23, -3.43); Cl (0.15, 3.48, -0.09); Ag (0.45, 2.60, 2.65); Ag (-1.34, 5.23, -1.95); Cl (-2.37, -5.69, -2.36); Ag (-0.60, -4.83, -1.05); Cl (1.58, -4.18, -0.24); Ag (1.49, -3.51, -2.69); Ag (1.20, -2.04, -5.43); Cl (3.17, 1.90, -1.64); Ag (1.94, 0.99, 0.41); Ag (2.35, 4.32, -1.40); Cl (2.97, 2.65, 2.38); Ag (2.23, 4.95, 2.00); Cl (0.81, 6.26, -2.42); Ag (0.72, 6.76, -0.06); Cl (0.77, 6.90, 2.35); Cl (3.71, -2.19, -3.42); Ag (3.62, -1.71, -1.10); Cl (3.63, -1.17, 1.21); Cl (6.81, 2.24, 0.41); Ag (5.07, 0.69, 0.79); Cl (3.83, 5.88, 0.03); Ag (5.24, 3.98, 0.22)

* * *

**Stool cut from gallium nitride, Ga10N10**

Root-mean-square spreads of the atoms along three axes (Å): as cut 2.6 × 2.0 × 1.5, relaxed 2.6 × 2.3 × 1.0

Energy released: 16.0 eV, ±2%